**Vibrations of CS[C@@H]1CC[C@H]2[C@@H](C1)C[C@@](NN)(P(C)C)[C@@H]1C[C@H]21, C14H27N2PS, calculated (isolated molecules, harmonic)**

Frequencies (harmonic, cm-1): 37, 47, 62, 82, 106, 124, 128, 154, 166, 172, 178, 183, 207, 217, 239, 256, 271, 292, 298, 305, 326, 344, 367, 380, 398, 423, 426, 480, 504, 542, 607, 641, 690, 714, 730, 739, 767, 777, 790, 826, 839, 850, 868, 877, 893, 908, 917, 933, 954, 963, 971, 973, 978, 984, 993, 1035, 1043, 1056, 1062, 1081, 1099, 1121, 1130, 1138, 1145, 1151, 1176, 1190, 1205, 1229, 1240, 1268, 1285, 1292, 1300, 1317, 1322, 1327, 1331, 1336, 1349, 1357, 1371, 1375, 1379, 1391, 1398, 1410, 1421, 1460, 1465, 1476, 1477, 1478, 1482, 1488, 1490, 1494, 1498, 1505, 1513, 1690, 2996, 3015, 3021, 3028, 3030, 3031, 3033, 3040, 3042, 3048, 3069, 3072, 3084, 3094, 3113, 3117, 3119, 3127, 3129, 3133, 3135, 3143, 3146, 3227, 3422, 3512, 3555
Zero-point energy: 250.5 kcal/mol
Entropy at 298.15 K (vibrations below 60 cm^-1 counted as 60): 604.5 J/(mol K)
Rotational constants (GHz): 0.610, 0.182, 0.178